Bond dissociation enthalpies (calculated, isolated molecules, 298.15 K, machine-learned potential, ±2 kJ/mol):

Nc1ncccc1C(F)(F)F:

bond,radicals formed,bond dissociation enthalpy (kJ/mol)
C-N,amino radical ([NH2]) + FC(F)(F)c1[c]nccc1,447
C-C,Nc1[c]cccn1 + F[C](F)F,462
C-F,Nc1ncccc1[C](F)F + fluorine atom ([F]),501
N-H,[NH]c1ncccc1C(F)(F)F + hydrogen atom ([H]),413
C-H,Nc1n[c]ccc1C(F)(F)F + hydrogen atom ([H]),451
C-H,Nc1nc[c]cc1C(F)(F)F + hydrogen atom ([H]),482
C-H,Nc1ncc[c]c1C(F)(F)F + hydrogen atom ([H]),475

COC(=O)c1nccc(C(=O)O)n1:

bond,radicals formed,bond dissociation enthalpy (kJ/mol)
C-O,methyl radical ([CH3]) + [O]C(=O)c1nccc(C(=O)O)n1,369
C-O,methoxy radical (C[O]) + O=[C]c1nccc(C(=O)O)n1,420
C-C,CO[C]=O + O=C(O)c1ccn[c]n1,414
C-C,COC(=O)c1n[c]ccn1 + O=[C]O,421
C-O,COC(=O)c1nccc([C]=O)n1 + hydroxyl radical ([OH]),477
C-H,[CH2]OC(=O)c1nccc(C(=O)O)n1 + hydrogen atom ([H]),416
C-H,COC(=O)c1n[c]cc(C(=O)O)n1 + hydrogen atom ([H]),452
C-H,COC(=O)c1nc[c]c(C(=O)O)n1 + hydrogen atom ([H]),491
O-H,COC(=O)c1nccc(C([O])=O)n1 + hydrogen atom ([H]),478

O=C(C=CCO)c1ccc([N+](=O)[O-])cc1:

bond,radicals formed,bond dissociation enthalpy (kJ/mol)
C-C,O=[C]c1ccc([N+](=O)[O-])cc1 + [CH]=CCO,409
C-C,[CH]=CC(=O)c1ccc([N+](=O)[O-])cc1 + [CH2]O,415
C-O,[CH2]C=CC(=O)c1ccc([N+](=O)[O-])cc1 + hydroxyl radical ([OH]),319
C-C,O=[C]C=CCO + O=[N+]([O-])c1cc[c]cc1,406
C-H,O=C([C]=CCO)c1ccc([N+](=O)[O-])cc1 + hydrogen atom ([H]),447
C-H,O=C(C=[C]CO)c1ccc([N+](=O)[O-])cc1 + hydrogen atom ([H]),450
C-H,O=C(C=C[CH]O)c1ccc([N+](=O)[O-])cc1 + hydrogen atom ([H]),280
O-H,[O]CC=CC(=O)c1ccc([N+](=O)[O-])cc1 + hydrogen atom ([H]),443
C-H,O=C(C=CCO)c1[c]cc([N+](=O)[O-])cc1 + hydrogen atom ([H]),469
C-H,O=C(C=CCO)c1c[c]c([N+](=O)[O-])cc1 + hydrogen atom ([H]),483
C-N,O=C(C=CCO)c1cc[c]cc1 + O=[N+][O-],305

Nc1cc(-c2ccccc2)ccn1:

bond,radicals formed,bond dissociation enthalpy (kJ/mol)
C-N,amino radical ([NH2]) + [c]1cc(-c2ccccc2)ccn1,440
C-C,Nc1c[c]ccn1 + phenyl radical ([c]1ccccc1),492
N-H,[NH]c1cc(-c2ccccc2)ccn1 + hydrogen atom ([H]),398
C-H,Nc1[c]c(-c2ccccc2)ccn1 + hydrogen atom ([H]),472
C-H,Nc1cc(-c2[c]cccc2)ccn1 + hydrogen atom ([H]),471
C-H,Nc1cc(-c2c[c]ccc2)ccn1 + hydrogen atom ([H]),471
C-H,Nc1cc(-c2cc[c]cc2)ccn1 + hydrogen atom ([H]),473
C-H,Nc1cc(-c2ccccc2)[c]cn1 + hydrogen atom ([H]),479
C-H,Nc1cc(-c2ccccc2)c[c]n1 + hydrogen atom ([H]),450

COC(=O)C=CC=NS(C)(=O)=O:

bond,radicals formed,bond dissociation enthalpy (kJ/mol)
C-O,methyl radical ([CH3]) + CS(=O)(=O)N=CC=CC([O])=O,373
C-O,methoxy radical (C[O]) + CS(=O)(=O)N=CC=C[C]=O,421
C-C,CO[C]=O + [CH]=CC=NS(C)(=O)=O,441
C-C,[CH]=CC(=O)OC + [CH]=NS(C)(=O)=O,458
N-S,COC(=O)C=CC=[N] + C[S](=O)=O,264
C-S,COC(=O)C=CC=N[S](=O)=O + methyl radical ([CH3]),321
C-H,[CH2]OC(=O)C=CC=NS(C)(=O)=O + hydrogen atom ([H]),416
C-H,COC(=O)[C]=CC=NS(C)(=O)=O + hydrogen atom ([H]),472
C-H,COC(=O)C=[C]C=NS(C)(=O)=O + hydrogen atom ([H]),451
C-H,COC(=O)C=C[C]=NS(C)(=O)=O + hydrogen atom ([H]),425
C-H,[CH2]S(=O)(=O)N=CC=CC(=O)OC + hydrogen atom ([H]),435

C#Cc1cccc(C(=O)OCF)c1:

bond,radicals formed,bond dissociation enthalpy (kJ/mol)
C-C,[C]#C + O=C(OCF)c1c[c]ccc1,584
C-C,C#Cc1c[c]ccc1 + O=[C]OCF,450
C-O,C#Cc1cccc([C]=O)c1 + [O]CF,397
C-O,C#Cc1cccc(C([O])=O)c1 + [CH2]F,393
C-F,C#Cc1cccc(C(=O)O[CH2])c1 + fluorine atom ([F]),479
C-H,[C]#Cc1cccc(C(=O)OCF)c1 + hydrogen atom ([H]),551
C-H,C#Cc1[c]ccc(C(=O)OCF)c1 + hydrogen atom ([H]),478
C-H,C#Cc1c[c]cc(C(=O)OCF)c1 + hydrogen atom ([H]),474
C-H,C#Cc1cc[c]c(C(=O)OCF)c1 + hydrogen atom ([H]),478
C-H,C#Cc1cccc(C(=O)O[CH]F)c1 + hydrogen atom ([H]),424
C-H,C#Cc1[c]c(C(=O)OCF)ccc1 + hydrogen atom ([H]),482